## Calculated isomers of C10H10N2 (gas phase, 298.15 K, ±2 kJ/mol)

isomer	relative enthalpy (kJ/mol)
Cc1ccc(-c2cc[nH]n2)cc1	0.0
C/N=C/Cc1ccc(C#N)cc1	47.2
CCc1ccc2nnccc2c1	52.5
C=CCc1cccnc1CC#N	60.3
C=C/C=C/C=N/c1ccncc1	126.6